Electron affinities of radicals (computed, isolated molecules, 298.15 K, ±1.8 kJ/mol)

| radical | anion | electron affinity (kJ/mol) |
| --- | --- | --- |
| O=C([CH]O)NCF | O=C([CH-]O)NCF | 131.3 |
| O=C([CH]O)NCS | O=C([CH-]O)NCS | 132.4 |
| O=C([CH]S)NCC1CC1 | O=C([CH-]S)NCC1CC1 | 158.4 |
| O=C([CH]S)NCCl | O=C([CH-]S)NCCl | 198.4 |
| O=C([CH]S)NCCCO | O=C([CH-]S)NCCCO | 211.4 |
| O=C([CH]S)NCCO | O=C([CH-]S)NCCO | 214.8 |
| O=C([CH]S)NCBr | O=C([CH-]S)NCBr | 217.5 |
| O=C(C[S])NCC1CC1 | O=C(C[S-])NCC1CC1 | 253.3 |
| [O]CCNC(=O)CS | O=C(CS)NCC[O-] | 263.2 |
| O=C(CO)NC[S] | O=C(CO)NC[S-] | 268.4 |
| [O]CC(=O)NCS | O=C(C[O-])NCS | 268.6 |
| [O]CC(=O)NCF | O=C(C[O-])NCF | 272.7 |
| O=C(C[S])NCCCO | O=C(C[S-])NCCCO | 276.6 |
| O=C(C[S])NCCl | O=C(C[S-])NCCl | 277.4 |
| O=C(C[S])NCCO | O=C(C[S-])NCCO | 278.3 |
| O=C(C[S])NCBr | O=C(C[S-])NCBr | 281.5 |
| [O]CCCNC(=O)CS | O=C(CS)NCCC[O-] | 284.5 |
| [O]CC(=O)NCBr | O=C(C[O-])NCBr | 288.3 |
| O=C(CS)[N]CC1CC1 | O=C(CS)[N-]CC1CC1 | 298.7 |
| O=C(CS)[N]CCCO | O=C(CS)[N-]CCCO | 329.3 |
| O=C(CO)[N]CS | O=C(CO)[N-]CS | 329.7 |
| O=C(CS)[N]CCO | O=C(CS)[N-]CCO | 331.7 |
| O=C(CO)[N]CF | O=C(CO)[N-]CF | 334.0 |